Calculated bonds broken and formed (isolated molecules, 298.15 K, bond dissociation enthalpies in kJ/mol, ±2 kJ/mol):

Nc1ccc(C(=O)O)o1 + chloromethane, CCl → Cc1ccc(C(=O)O)o1 + NCl: ΔH 91.7 kJ/mol
  broken: C-N in Nc1ccc(C(=O)O)o1 474.1, C-Cl in chloromethane, CCl 349.7
  formed: C-C in Cc1ccc(C(=O)O)o1 475.7, N-Cl in NCl 256.4

ON=Cc1ncncn1 + chloromethane, CCl → Cc1ncncn1 + ON=CCl: ΔH -12.9 kJ/mol
  broken: C-C in ON=Cc1ncncn1 444.5, C-Cl in chloromethane, CCl 349.7
  formed: C-C in Cc1ncncn1 431.3, C-Cl in ON=CCl 375.8

CC(N)C(F)(F)F + water, O → NC(CO)C(F)(F)F + hydrogen, [H][H]: ΔH 90.9 kJ/mol
  broken: C-H in CC(N)C(F)(F)F 431.1, O-H in water, O 496.4
  formed: C-O in NC(CO)C(F)(F)F 401.2, H-H in hydrogen, [H][H] 435.4

COCC(=O)OC + hydrogen bromide, Br → COCC(=O)OCBr + hydrogen, [H][H]: ΔH 63.8 kJ/mol
  broken: C-H in COCC(=O)OC 416.4, Br-H in hydrogen bromide, Br 364.7
  formed: C-Br in COCC(=O)OCBr 281.9, H-H in hydrogen, [H][H] 435.4

N#CCC(=O)C1CO1 + hydrogen, [H][H] → N#CCC=O + ethylene oxide, C1CO1: ΔH -0.7 kJ/mol
  broken: C-C in N#CCC(=O)C1CO1 378.4, H-H in hydrogen, [H][H] 435.4
  formed: C-H in N#CCC=O 379.7, C-H in ethylene oxide, C1CO1 434.8

NC(N)C(=O)NCCl + hydrogen sulfide, S → NS + NCC(=O)NCCl: ΔH 63.2 kJ/mol
  broken: N-C in NC(N)C(=O)NCCl 310.2, S-H in hydrogen sulfide, S 380.5
  formed: N-S in NS 278.6, C-H in NCC(=O)NCCl 348.9